Calculated electron affinities of radicals (isolated molecules, 298.15 K, from a machine-learned potential, ±0.5 kcal/mol)

radical	anion	electron affinity (kcal/mol)
COC(=O)N1C(OC)[N]C2CCCCC21	COC(=O)N1C(OC)[N-]C2CCCCC21	42.8
CCCCCC[CH]S(C)(=O)=O	CCCCCC[CH-]S(C)(=O)=O	45.8
[CH2]S(=O)(=O)CCCCCCC	[CH2-]S(=O)(=O)CCCCCCC	50.9
[C]#Cc1ccc(F)nn1	[C-]#Cc1ccc(F)nn1	87.0
COCCOP([O])(=O)O	COCCOP(=O)([O-])O	98.7